## Bond dissociation enthalpies, computed (isolated molecules, 298.15 K, machine-learned potential, ±0.5 kcal/mol)

### O=S(=O)(O)OCCCO

bond: radicals formed | bond dissociation enthalpy (kcal/mol)
O-S: O=[S](=O)OCCCO + hydroxyl radical, [OH] | 95.1
O-S: O=[S](=O)O + [O]CCCO | 88.3
C-O: [O]S(=O)(=O)O + [CH2]CCO | 95.2
C-C: [CH2]OS(=O)(=O)O + [CH2]CO | 96.5
C-C: [CH2]COS(=O)(=O)O + [CH2]O | 91.7
C-O: [CH2]CCOS(=O)(=O)O + hydroxyl radical, [OH] | 98.4
O-H: [O]S(=O)(=O)OCCCO + hydrogen atom, [H] | 111.8
C-H: O=S(=O)(O)O[CH]CCO + hydrogen atom, [H] | 98.9
C-H: O=S(=O)(O)OC[CH]CO + hydrogen atom, [H] | 99.8
C-H: O=S(=O)(O)OCC[CH]O + hydrogen atom, [H] | 96.7
O-H: [O]CCCOS(=O)(=O)O + hydrogen atom, [H] | 107.8

### O=C(NC(S)C(F)(F)F)c1ccccc1

C-N: O=[C]c1ccccc1 + [NH]C(S)C(F)(F)F | 94.7
C-N: [NH]C(=O)c1ccccc1 + FC(F)(F)[CH]S | 87.1
C-S: O=C(N[CH]C(F)(F)F)c1ccccc1 + sulfanyl radical, [SH] | 66.4
C-C: O=C(N[CH]S)c1ccccc1 + F[C](F)F | 87.5
C-F: O=C(NC(S)[C](F)F)c1ccccc1 + fluorine atom, [F] | 126.8
C-C: O=[C]NC(S)C(F)(F)F + phenyl radical, [c]1ccccc1 | 103.3
N-H: O=C([N]C(S)C(F)(F)F)c1ccccc1 + hydrogen atom, [H] | 105.2
C-H: O=C(N[C](S)C(F)(F)F)c1ccccc1 + hydrogen atom, [H] | 91.6
S-H: O=C(NC([S])C(F)(F)F)c1ccccc1 + hydrogen atom, [H] | 88.9
C-H: O=C(NC(S)C(F)(F)F)c1[c]cccc1 + hydrogen atom, [H] | 111.4
C-H: O=C(NC(S)C(F)(F)F)c1c[c]ccc1 + hydrogen atom, [H] | 113.1
C-H: O=C(NC(S)C(F)(F)F)c1cc[c]cc1 + hydrogen atom, [H] | 113.0

### OCc1cnnc2c(F)ccc(O)c12

C-O: hydroxyl radical, [OH] + [CH2]c1cnnc2c(F)ccc(O)c12 | 82.5
C-C: [CH2]O + Oc1ccc(F)c2nnc[c]c12 | 99.4
C-F: OCc1cnnc2[c]ccc(O)c12 + fluorine atom, [F] | 125.2
C-O: OCc1cnnc2c(F)cc[c]c12 + hydroxyl radical, [OH] | 112.7
O-H: [O]Cc1cnnc2c(F)ccc(O)c12 + hydrogen atom, [H] | 108.4
C-H: O[CH]c1cnnc2c(F)ccc(O)c12 + hydrogen atom, [H] | 81.3
C-H: OCc1[c]nnc2c(F)ccc(O)c12 + hydrogen atom, [H] | 110.6
C-H: OCc1cnnc2c(F)[c]cc(O)c12 + hydrogen atom, [H] | 115.4
C-H: OCc1cnnc2c(F)c[c]c(O)c12 + hydrogen atom, [H] | 115.2
O-H: [O]c1ccc(F)c2nncc(CO)c12 + hydrogen atom, [H] | 81.0

### CC(C)(C#N)C[N+](=O)[O-]

C-C: methyl radical, [CH3] + C[C](C#N)C[N+](=O)[O-] | 81.1
C-C: C[C](C)C[N+](=O)[O-] + [C]#N | 113.1
C-C: C[C](C)C#N + [CH2][N+](=O)[O-] | 76.8
C-H: [CH2]C(C)(C#N)C[N+](=O)[O-] + hydrogen atom, [H] | 103.9
C-H: CC(C)(C#N)[CH][N+](=O)[O-] + hydrogen atom, [H] | 99.3
C-N: [CH2]C(C)(C)C#N + O=[N+][O-] | 59.8